Proton affinities of COC=CC(F)F (calculated, gas phase, 298.15 K, machine-learned potential, ±1.8 kJ/mol)

| ion formed | atom | proton affinity (kJ/mol) |
| --- | --- | --- |
| C[OH+]C=CC(F)F | O | 726 |